Acidities (computed, gas phase, 298.15 K, ±0.6 kcal/mol)

NCCC(=O)C=CO

ion formed	atom	deprotonation enthalpy (kcal/mol)
NCCC(=O)C=C[O-]	O	339.7
NC[CH-]C(=O)C=CO	C	352.3

Nc1ccc(C(O)=CC(=O)CC(=O)O)cc1

ion formed	atom	deprotonation enthalpy (kcal/mol)
Nc1ccc(C([O-])=CC(=O)CC(=O)O)cc1	O	325.4
Nc1ccc(C(O)=CC(=O)[CH-]C(=O)O)cc1	C	326.9
[NH-]c1ccc(C(O)=CC(=O)CC(=O)O)cc1	N	333.5
Nc1ccc(C(O)=CC(=O)CC(=O)[O-])cc1	O	336.1

Nc1ccc(CC(=O)C=C(O)C(F)F)cc1

ion formed	atom	deprotonation enthalpy (kcal/mol)
Nc1ccc(CC(=O)C=C([O-])C(F)F)cc1	O	331.5
[NH-]c1ccc(CC(=O)C=C(O)C(F)F)cc1	N	357.5

Nc1ccc(CC(=O)C=CO)cc1

ion formed	atom	deprotonation enthalpy (kcal/mol)
Nc1ccc(CC(=O)C=C[O-])cc1	O	339.2
Nc1ccc([CH-]C(=O)C=CO)cc1	C	344.4
[NH-]c1ccc(CC(=O)C=CO)cc1	N	360.2

O=C(C=C(O)Br)CCc1ccccc1

ion formed	atom	deprotonation enthalpy (kcal/mol)
O=C(C=C([O-])Br)CCc1ccccc1	O	316.4